## Conformers (computed, gas phase, atoms numbered as in the SMILES, hydrogens last, ±0.1 kcal/mol)

### C=CC(C=C)N/C=C\CC(C)=O

| conformer | shape | relative energy (kcal/mol) |
| --- | --- | --- |
| 1 | C1-C2-C3-C4 118°; C2-C3-C4-C5 -11°; C2-C3-N6-C7 69°; C3-N6-C7-C8 -158°; C7-C8-C9-C10 70°; hydrogen bond N6-H···O12 2.10 Å | 0.00 |
| 2 | C1-C2-C3-C4 117°; C2-C3-C4-C5 -120°; C2-C3-N6-C7 60°; C3-N6-C7-C8 163°; C7-C8-C9-C10 -72°; hydrogen bond N6-H···O12 2.09 Å | 0.20 |
| 3 | C1-C2-C3-C4 -115°; C2-C3-C4-C5 12°; C2-C3-N6-C7 69°; C3-N6-C7-C8 -162°; C7-C8-C9-C10 70°; hydrogen bond N6-H···O12 2.09 Å | 0.56 |
| 4 | C1-C2-C3-C4 -131°; C2-C3-C4-C5 11°; C2-C3-N6-C7 -76°; C3-N6-C7-C8 -169°; C7-C8-C9-C10 71°; hydrogen bond N6-H···O12 2.05 Å | 1.04 |
| 5 | C1-C2-C3-C4 132°; C2-C3-C4-C5 111°; C2-C3-N6-C7 66°; C3-N6-C7-C8 -170°; C7-C8-C9-C10 72°; hydrogen bond N6-H···O12 2.08 Å | 1.83 |

### C=CC(C=C)N/C=C/CF

| conformer | shape | relative energy (kcal/mol) |
| --- | --- | --- |
| 1 | C1-C2-C3-C4 -16°; C2-C3-C4-C5 118°; C2-C3-N6-C7 159°; C3-N6-C7-C8 -3°; C7-C8-C9-F10 106° | 0.00 |
| 2 | C1-C2-C3-C4 -123°; C2-C3-C4-C5 106°; C2-C3-N6-C7 -162°; C3-N6-C7-C8 -15°; C7-C8-C9-F10 -111° | 0.40 |
| 3 | C1-C2-C3-C4 114°; C2-C3-C4-C5 134°; C2-C3-N6-C7 70°; C3-N6-C7-C8 15°; C7-C8-C9-F10 112° | 0.53 |
| 4 | C1-C2-C3-C4 118°; C2-C3-C4-C5 -121°; C2-C3-N6-C7 63°; C3-N6-C7-C8 149°; C7-C8-C9-F10 113° | 0.56 |
| 5 | C1-C2-C3-C4 9°; C2-C3-C4-C5 -122°; C2-C3-N6-C7 58°; C3-N6-C7-C8 157°; C7-C8-C9-F10 111° | 1.06 |

### C=CC(C=C)N/C=C\CF

| conformer | shape | relative energy (kcal/mol) |
| --- | --- | --- |
| 1 | C1-C2-C3-C4 118°; C2-C3-C4-C5 -13°; C2-C3-N6-C7 -73°; C3-N6-C7-C8 162°; C7-C8-C9-F10 -58° | 0.00 |
| 2 | C1-C2-C3-C4 -116°; C2-C3-C4-C5 121°; C2-C3-N6-C7 -59°; C3-N6-C7-C8 -162°; C7-C8-C9-F10 58° | 0.66 |
| 3 | C1-C2-C3-C4 108°; C2-C3-C4-C5 112°; C2-C3-N6-C7 -180°; C3-N6-C7-C8 164°; C7-C8-C9-F10 -59° | 0.74 |
| 4 | C1-C2-C3-C4 116°; C2-C3-C4-C5 130°; C2-C3-N6-C7 69°; C3-N6-C7-C8 -162°; C7-C8-C9-F10 55° | 0.95 |
| 5 | C1-C2-C3-C4 -121°; C2-C3-C4-C5 117°; C2-C3-N6-C7 178°; C3-N6-C7-C8 149°; C7-C8-C9-F10 68° | 1.33 |

### C=CC(C=C)N/C=C/CO

| conformer | shape | relative energy (kcal/mol) |
| --- | --- | --- |
| 1 | C1-C2-C3-C4 15°; C2-C3-C4-C5 -117°; C2-C3-N6-C7 -161°; C3-N6-C7-C8 7°; C7-C8-C9-O10 117° | 0.00 |
| 2 | C1-C2-C3-C4 120°; C2-C3-C4-C5 -119°; C2-C3-N6-C7 177°; C3-N6-C7-C8 -147°; C7-C8-C9-O10 112° | 0.50 |
| 3 | C1-C2-C3-C4 -11°; C2-C3-C4-C5 119°; C2-C3-N6-C7 -169°; C3-N6-C7-C8 -149°; C7-C8-C9-O10 112° | 0.79 |
| 4 | C1-C2-C3-C4 -13°; C2-C3-C4-C5 115°; C2-C3-N6-C7 61°; C3-N6-C7-C8 147°; C7-C8-C9-O10 118° | 0.99 |
| 5 | C1-C2-C3-C4 -10°; C2-C3-C4-C5 131°; C2-C3-N6-C7 74°; C3-N6-C7-C8 15°; C7-C8-C9-O10 117° | 1.03 |

### C=CC(C=C)N/C=C/F

| conformer | shape | relative energy (kcal/mol) |
| --- | --- | --- |
| 1 | C1-C2-C3-C4 -123°; C2-C3-C4-C5 104°; C2-C3-N6-C7 -164°; C3-N6-C7-C8 -13° | 0.00 |
| 2 | C1-C2-C3-C4 111°; C2-C3-C4-C5 -9°; C2-C3-N6-C7 65°; C3-N6-C7-C8 12° | 0.27 |
| 3 | C1-C2-C3-C4 114°; C2-C3-C4-C5 107°; C2-C3-N6-C7 65°; C3-N6-C7-C8 131° | 0.31 |
| 4 | C1-C2-C3-C4 109°; C2-C3-C4-C5 134°; C2-C3-N6-C7 66°; C3-N6-C7-C8 12° | 0.46 |
| 5 | C1-C2-C3-C4 -21°; C2-C3-C4-C5 112°; C2-C3-N6-C7 66°; C3-N6-C7-C8 -16° | 1.59 |

### C=CC(C=C)N/C=C\F

| conformer | shape | relative energy (kcal/mol) |
| --- | --- | --- |
| 1 | C1-C2-C3-C4 -119°; C2-C3-C4-C5 119°; C2-C3-N6-C7 -176°; C3-N6-C7-C8 145° | 0.00 |
| 2 | C1-C2-C3-C4 114°; C2-C3-C4-C5 108°; C2-C3-N6-C7 63°; C3-N6-C7-C8 146° | 0.07 |
| 3 | C1-C2-C3-C4 106°; C2-C3-C4-C5 113°; C2-C3-N6-C7 -72°; C3-N6-C7-C8 -147° | 0.41 |
| 4 | C1-C2-C3-C4 115°; C2-C3-C4-C5 -12°; C2-C3-N6-C7 -65°; C3-N6-C7-C8 145° | 0.53 |
| 5 | C1-C2-C3-C4 9°; C2-C3-C4-C5 -126°; C2-C3-N6-C7 59°; C3-N6-C7-C8 151° | 0.69 |